## Electron affinities of radicals, calculated (gas phase, 298.15 K, from a machine-learned potential, ±2 kJ/mol)

radical: anion, electron affinity (kJ/mol)
[CH2]C(=O)NC1CCC(=O)C(Cl)C1: [CH2-]C(=O)NC1CCC(=O)C(Cl)C1, 189
CC(=O)NC1C[CH]C(=O)C(Cl)C1: CC(=O)NC1C[CH-]C(=O)C(Cl)C1, 217
CC(=O)NC1CCC(=O)[C](Cl)C1: CC(=O)NC1CCC(=O)[C-](Cl)C1, 220
CC(=O)[N]C1CCC(=O)C(Cl)C1: CC(=O)[N-]C1CCC(=O)C(Cl)C1, 318